## Calculated conformers of CC(=O)N[C@H]1CN[C@H]2CN(C#CC3CCC3)CS[C@@H]21 (gas phase, atoms numbered as in the SMILES, hydrogens last, ±0.4 kJ/mol)

conformer	shape	energy above the lowest (kJ/mol)
1	C1-C2-N4-C5 -177°; C2-N4-C5-C6 -54°	0.0
2	C1-C2-N4-C5 -176°; C2-N4-C5-C6 -55°	0.5
3	C1-C2-N4-C5 172°; C2-N4-C5-C6 67°	8.4
4	C1-C2-N4-C5 174°; C2-N4-C5-C6 68°	9.0
5	C1-C2-N4-C5 173°; C2-N4-C5-C6 68°	9.0